Enthalpies of isomers of C6H12O3, calculated (gas phase, 298.15 K, machine-learned potential, ±0.4 kcal/mol)

| isomer | enthalpy above the lowest of these (kcal/mol) |
| --- | --- |
| CC(=O)CC(CO)CO | 15.6 |
| CC[C@H](CO)OC(C)=O | 4.3 |
| CC[C@H](CO)CC(=O)O | 0.0 |
| CO[C@H](CO)C[C@H]1CO1 | 56.1 |